Computed enthalpies of isomers (gas phase, 298.15 K, ±0.008 eV)

C5H9BO3

isomer	enthalpy above the lowest of these (eV)
C=C/C=C/[C@H](O)B(O)O	0.000
C=C/C=C\[C@H](O)B(O)O	0.089

C6H7NO3

isomer	enthalpy above the lowest of these (eV)
C#C[C@H]1C[C@H]([N+](=O)[O-])CO1	0.000
C#C[C@H]1C[C@@H]([N+](=O)[O-])CO1	0.024